## Tautomers (calculated, isolated molecules, 298.15 K, ±1.5 kJ/mol)

{"tautomer_a": "CSC1=COCC1=O", "tautomer_b": "CSc1cocc1O", "delta_h_a_to_b_kj_per_mol": 26, "delta_g_a_to_b_kj_per_mol": 25}
{"tautomer_a": "CSC1=COCC1=S", "tautomer_b": "CSc1cocc1S", "delta_h_a_to_b_kj_per_mol": -23, "delta_g_a_to_b_kj_per_mol": -25}